Electron affinities of radicals (computed, gas phase, 298.15 K, ±2 kJ/mol):

| radical | anion | electron affinity (kJ/mol) |
| --- | --- | --- |
| [O]C([SiH3])C(O)Cc1cccs1 | [O-]C([SiH3])C(O)Cc1cccs1 | 248 |
| [O]C(Cc1cccs1)C(O)[SiH3] | [O-]C(Cc1cccs1)C(O)[SiH3] | 289 |